## Computed geometry (gas phase, Å, at the energy minimum)

### C[C@]1(/C=N\O)CCO[C@H](C(F)F)O1, C7H11F2NO3

24
C[C@]1(/C=N\O)CCO[C@H](C(F)F)O1 C7H11F2NO3
H -0.2240 2.6072 0.7354
O -0.8389 -0.6387 -1.8380
C 0.2535 0.5368 0.5015
C 0.2727 1.8243 1.3050
C 0.9011 0.7145 -0.8726
C -1.3506 -0.8414 -0.5590
H 1.2994 2.1160 1.5129
O -1.1379 0.2344 0.3019
C -2.8463 -1.0445 -0.7052
H 0.4810 1.6201 -1.3115
N 2.0486 -0.7856 1.7053
H 1.9764 0.8333 -0.7731
O 2.9384 0.1753 1.1976
H -3.0643 -1.7917 -1.4665
H 0.1491 -1.3034 1.7512
C 0.5732 -0.4607 -1.7704
H -0.2587 1.6838 2.2440
H -0.9194 -1.7624 -0.1362
H 1.0360 -1.3811 -1.3948
C 0.8454 -0.5852 1.3346
F -3.4610 0.1060 -1.0376
F -3.3548 -1.4621 0.4798
H 3.7714 -0.1019 1.5852
H 0.9096 -0.2932 -2.7895

Rotational constants (GHz): 1.486, 0.495, 0.462

### C[C@]1(/C=N\O)CCO[C@@H](C(F)F)O1, C7H11F2NO3

24
C[C@]1(/C=N\O)CCO[C@@H](C(F)F)O1 C7H11F2NO3
H -3.3820 0.6684 1.7822
O -1.0556 -0.3182 1.8431
F -3.4070 1.5154 -0.0241
C -0.0026 -1.2235 1.5318
H 0.3816 -1.5850 2.4814
C -1.5898 0.2087 0.6681
C 0.4817 0.1684 -0.4960
H -2.0277 -0.5989 0.0642
H -0.4132 -2.0762 0.9797
C -2.7067 1.1505 1.0771
N 2.5886 1.1340 -1.4730
H -0.5425 -1.6058 -1.2385
H 1.5452 0.2377 1.3680
H 1.8488 -1.2259 0.4284
C 0.0992 -0.8073 -1.6060
O 3.0693 -0.1862 -1.4032
H 3.9565 -0.0918 -1.7562
C 1.0811 -0.5198 0.7363
F -2.2143 2.2681 1.6434
H -0.4302 -0.2722 -2.3921
C 1.3953 1.2385 -1.0398
O -0.6650 0.9336 -0.0753
H 0.9983 -1.2544 -2.0215
H 0.9911 2.2419 -1.0780

Rotational constants (GHz): 1.484, 0.484, 0.437